**Calculated enthalpies of isomers (isolated molecules, 298.15 K, from a machine-learned potential, ±0.9 kJ/mol)**

C8H12O2S:

isomer: ΔH relative to the lowest isomer listed (kJ/mol)
- CS(=O)(=O)/C=C\C=C\C1CC1: 9.3
- CS(=O)(=O)/C=C/C=C\C1CC1: 5.0
- CS(=O)(=O)/C=C/C=C/C1CC1: 0.0
- CS(=O)(=O)/C=C\C=C/C1CC1: 16.8

C6H10O2S:

- O=C(CS)OCC1CC1: 0.0
- C=CCSC(=O)COC: 45.4

C8H13NO2:

- CN(C)C/C=C\C(=O)CC=O: 3.0
- CN(C)C/C=C/C(=O)CC=O: 0.0